Geometry of C#CCCC(=O)/C=C(\O)c1cccs1, C11H10O2S, calculated (gas phase, Å, at the energy minimum)

Rotational constants (GHz): 1.795, 0.229, 0.204

24
C#CCCC(=O)/C=C(\O)c1cccs1
C 2.8683 -5.1274 -0.0953
H -2.4811 5.4022 -0.7495
S -0.2337 2.8093 -1.8300
H 0.5682 0.3052 -1.0275
H 0.1849 -3.7861 1.0415
C -1.9044 3.4092 0.0158
H 3.5404 -5.8372 -0.5086
H 0.7916 -2.3498 -0.9351
H -0.8141 4.9881 -2.7369
H -1.3189 0.1228 1.7980
C 2.1012 -4.3326 0.3871
C 0.1570 -1.0604 0.6268
C 0.0069 0.1638 -0.1164
C 1.1778 -3.3481 0.9464
C 1.1070 -2.0970 0.0795
C -0.8417 1.1423 0.3188
C -1.0544 2.4037 -0.3730
H 1.4908 -3.0801 1.9547
O -1.5549 1.0156 1.4303
C -1.8871 4.5109 -0.8743
O -0.4640 -1.2739 1.6790
H 2.0944 -1.6409 -0.0180
H -2.5085 3.3403 0.9062
C -1.0257 4.3200 -1.9194